Enthalpies of homolysis (calculated, gas phase, 298.15 K, from a machine-learned potential, ±0.5 kcal/mol)

**CSC1CCCCN1**

bond,radicals formed,enthalpy of homolysis (kcal/mol)
C-H,CSC1CC[CH]CN1 + [H] (hydrogen atom),99.9
C-H,CSC1[CH]CCCN1 + [H] (hydrogen atom),99.0
C-H,CSC1C[CH]CCN1 + [H] (hydrogen atom),98.9
N-H,CSC1CCCC[N]1 + [H] (hydrogen atom),96.1
C-H,[CH2]SC1CCCCN1 + [H] (hydrogen atom),92.8
C-H,CSC1CCC[CH]N1 + [H] (hydrogen atom),92.2
C-H,CS[C]1CCCCN1 + [H] (hydrogen atom),88.2
C-S,[CH3] (methyl radical) + [S]C1CCCCN1,73.3
C-S,C[S] + [CH]1CCCCN1,67.2

**CPc1ccc(C)cc1**

bond,radicals formed,enthalpy of homolysis (kcal/mol)
C-H,CPc1c[c]c(C)cc1 + [H] (hydrogen atom),112.2
C-H,CPc1[c]cc(C)cc1 + [H] (hydrogen atom),111.7
C-C,CPc1cc[c]cc1 + [CH3] (methyl radical),103.4
C-H,[CH2]Pc1ccc(C)cc1 + [H] (hydrogen atom),97.5
C-H,[CH2]c1ccc(PC)cc1 + [H] (hydrogen atom),89.3
C-P,C[PH] + Cc1cc[c]cc1,84.6
P-H,C[P]c1ccc(C)cc1 + [H] (hydrogen atom),76.3
C-P,[CH3] (methyl radical) + Cc1ccc([PH])cc1,68.2

**C=CNC(C=C)C(N)=O**

bond,radicals formed,enthalpy of homolysis (kcal/mol)
C-H,[CH]=CNC(C=C)C(N)=O + [H] (hydrogen atom),114.0
N-H,C=CNC(C=C)C([NH])=O + [H] (hydrogen atom),113.9
C-H,[CH]=CC(NC=C)C(N)=O + [H] (hydrogen atom),111.8
C-H,C=[C]C(NC=C)C(N)=O + [H] (hydrogen atom),110.1
C-H,C=[C]NC(C=C)C(N)=O + [H] (hydrogen atom),108.4
C-N,C=CNC([C]=O)C=C + [NH2] (amino radical),101.5
C-N,[CH]=C (vinyl radical) + C=CC([NH])C(N)=O,101.2
N-H,C=C[N]C(C=C)C(N)=O + [H] (hydrogen atom),86.0
C-C,C=CN[CH]C(N)=O + [CH]=C (vinyl radical),81.8
C-H,C=CN[C](C=C)C(N)=O + [H] (hydrogen atom),76.8
C-C,C=C[CH]NC=C + N[C]=O,66.8
C-N,C=C[NH] + C=C[CH]C(N)=O,56.1

**COCC=C=O**

bond,radicals formed,enthalpy of homolysis (kcal/mol)
C-H,COC[C]=C=O + [H] (hydrogen atom),102.3
C-H,[CH2]OCC=C=O + [H] (hydrogen atom),96.6
C-C,[CH2]OC + [CH]=C=O,89.7
C-H,CO[CH]C=C=O + [H] (hydrogen atom),88.3
C-O,[CH3] (methyl radical) + [O]CC=C=O,84.8
C-O,C[O] (methoxy radical) + [CH2]C=C=O,75.0